Distorted molecules: calculated positions (Å) and forces (eV/Å, ±0.009); atoms in the order of the SMILES, hydrogens last

# CC#CC(=O)CP(C)C

Energy above the relaxed shape: 8.16 eV

atom x y z Fx Fy Fz
C1 3.27 -1.97 -0.21 0.51 -1.63 -2.35
C2 2.04 -1.51 0.32 11.08 -2.66 -4.58
C3 1.06 -1.15 0.68 -13.31 6.28 4.95
C4 -0.38 -0.42 1.26 25.68 18.54 -12.74
O5 -1.05 -1.08 1.59 -23.89 -20.83 11.80
C6 -0.36 1.08 1.18 6.73 -0.20 -5.01
P7 -1.25 1.92 -0.13 0.66 -1.40 -2.78
C8 -2.90 1.03 -0.19 2.86 -2.00 3.12
C9 -0.45 0.86 -1.61 6.93 0.60 11.16
H10 4.17 -1.53 0.17 0.22 0.57 0.38
H11 3.20 -2.99 0.27 1.07 0.20 -1.73
H12 3.35 -1.83 -1.47 -0.44 -1.05 3.57
H13 0.73 1.64 1.29 -2.73 -1.94 -0.28
H14 -0.88 1.27 1.91 -4.68 2.57 7.70
H15 -3.47 1.48 0.61 -0.55 -0.24 -0.17
H16 -3.19 1.30 -1.14 -1.26 -0.14 -1.78
H17 -2.64 -0.11 0.06 -1.25 2.46 -1.01
H18 0.67 1.00 -1.56 -1.50 -0.02 -0.71
H19 -0.94 1.04 -2.32 -5.95 4.25 -11.05
H20 -0.69 -0.13 -1.61 -0.18 -3.34 1.49

# CC#C[C@@](N)(O)CN(C)C

Energy above the relaxed shape: 1.07 eV

atom x y z Fx Fy Fz
C1 -3.18 0.83 2.02 0.00 -0.02 -0.06
C2 -1.79 0.52 1.68 -0.09 0.02 0.01
C3 -0.65 0.26 1.40 -0.30 -0.15 0.76
C4 0.76 -0.06 1.08 -1.58 -0.35 0.89
N5 1.59 0.68 1.99 0.04 0.06 -0.42
O6 0.98 -1.46 1.22 0.07 0.16 -0.16
C7 0.94 0.34 -0.34 8.50 -0.49 0.13
N8 0.70 -0.63 -1.34 -2.05 -0.52 -0.56
C9 -0.66 -0.35 -1.79 -0.43 -0.63 -0.69
C10 1.60 -0.68 -2.48 0.18 0.30 0.25
H11 -3.71 -0.08 2.32 0.01 0.02 0.00
H12 -3.22 1.54 2.84 0.00 0.01 0.02
H13 -3.69 1.26 1.17 -0.02 0.00 0.01
H14 1.27 0.55 2.94 -0.07 -0.03 -0.06
H15 2.53 0.31 1.94 0.03 0.01 -0.07
H16 0.82 -1.81 0.33 0.04 -0.04 0.01
H17 2.24 0.35 -0.36 -3.00 0.18 0.15
H18 0.81 1.36 -0.55 -1.14 1.43 -0.32
H19 -0.97 -1.12 -2.49 -0.15 0.03 -0.05
H20 -0.73 0.63 -2.29 0.03 -0.01 0.01
H21 -1.34 -0.35 -0.94 0.00 -0.01 0.01
H22 2.60 -0.94 -2.15 -0.01 0.03 0.05
H23 1.65 0.28 -3.01 0.00 -0.01 0.02
H24 1.25 -1.44 -3.18 -0.07 0.01 0.09

# C=CC[C@@H](C=O)/C=C/[S@](C)=O

Energy above the relaxed shape: 1.49 eV

atom x y z Fx Fy Fz
C1 -2.62 -0.19 0.40 -0.02 0.03 0.03
C2 -1.96 -0.72 -0.62 0.03 -0.02 -0.03
C3 -1.24 0.06 -1.67 -0.02 0.01 0.04
C4 0.28 -0.16 -1.62 0.02 -0.11 0.08
C5 0.98 0.43 -2.82 0.02 0.07 -0.05
O6 0.42 1.02 -3.71 0.03 -0.06 0.06
C7 0.88 0.41 -0.37 0.00 0.39 0.25
C8 1.50 -0.29 0.57 0.03 -1.73 -0.63
S9 2.24 0.26 2.01 -1.50 7.55 -0.42
C10 1.05 -0.25 3.18 -0.33 -1.29 0.53
O11 1.74 1.96 1.90 1.98 -4.40 0.48
H12 -2.69 0.88 0.52 0.00 -0.01 0.00
H13 -3.13 -0.81 1.13 0.00 0.00 -0.01
H14 -1.91 -1.80 -0.71 0.00 0.00 0.00
H15 -1.44 1.13 -1.55 0.01 0.01 0.00
H16 -1.59 -0.21 -2.67 0.02 0.00 0.00
H17 0.50 -1.24 -1.64 -0.01 -0.02 -0.02
H18 2.08 0.30 -2.83 0.00 0.00 -0.01
H19 0.77 1.48 -0.20 0.09 -0.02 0.07
H20 1.67 -1.36 0.51 -0.30 -0.25 -0.56
H21 0.03 0.00 2.90 0.26 0.16 -0.25
H22 1.21 -1.33 3.16 -0.49 -0.36 0.54
H23 1.30 0.15 4.15 0.17 0.04 -0.12